**Effects of one substituent (calculated, isolated molecules, 298.15 K, machine-learned potential, ±0.02 eV)**

Bond dissociation enthalpy:

{"substituent": "silyl", "molecule": "CNC(=O)C(N)[SiH3]", "product": "CN[C]=O + N[CH][SiH3]", "bond_dissociation_enthalpy_ev": 3.346}
{"substituent": "isopropyl", "molecule": "CNC(=O)C(N)C(C)C", "product": "CN[C]=O + CC(C)[CH]N", "bond_dissociation_enthalpy_ev": 3.604}
{"substituent": "carboxymethyl", "molecule": "CNC(=O)C(N)CC(=O)O", "product": "CN[C]=O + N[CH]CC(=O)O", "bond_dissociation_enthalpy_ev": 3.609}
{"substituent": "hydroxy", "molecule": "CNC(=O)C(N)O", "product": "CN[C]=O + N[CH]O", "bond_dissociation_enthalpy_ev": 3.806}
{"substituent": "4-cyanophenyl", "molecule": "CNC(=O)C(N)c1ccc(C#N)cc1", "product": "CN[C]=O + N#Cc1ccc([CH]N)cc1", "bond_dissociation_enthalpy_ev": 2.955}
{"substituent": "dimethylamino", "molecule": "CNC(=O)C(N)N(C)C", "product": "CN[C]=O + CN(C)[CH]N", "bond_dissociation_enthalpy_ev": 3.613}
{"substituent": "trifluoromethyl", "molecule": "CNC(=O)C(N)C(F)(F)F", "product": "CN[C]=O + N[CH]C(F)(F)F", "bond_dissociation_enthalpy_ev": 3.407}
{"substituent": "methylsulfonyl", "molecule": "CNC(=O)C(N)S(C)(=O)=O", "product": "CN[C]=O + CS(=O)(=O)[CH]N", "bond_dissociation_enthalpy_ev": 3.453}
{"substituent": "aminomethyl", "molecule": "CNC(=O)C(N)CN", "product": "CN[C]=O + N[CH]CN", "bond_dissociation_enthalpy_ev": 3.632}
{"substituent": "cyano", "molecule": "CNC(=O)C(N)C#N", "product": "CN[C]=O + N#C[CH]N", "bond_dissociation_enthalpy_ev": 3.039}
{"substituent": "trifluoromethoxy", "molecule": "CNC(=O)C(N)OC(F)(F)F", "product": "CN[C]=O + N[CH]OC(F)(F)F", "bond_dissociation_enthalpy_ev": 3.690}
{"substituent": "H", "molecule": "CNC(=O)CN", "product": "CN[C]=O + [CH2]N", "bond_dissociation_enthalpy_ev": 3.572}
{"substituent": "hydroxymethyl", "molecule": "CNC(=O)C(N)CO", "product": "CN[C]=O + N[CH]CO", "bond_dissociation_enthalpy_ev": 3.683}
{"substituent": "fluoro", "molecule": "CNC(=O)C(N)F", "product": "CN[C]=O + N[CH]F", "bond_dissociation_enthalpy_ev": 3.737}
{"substituent": "cyclopropyl", "molecule": "CNC(=O)C(N)C1CC1", "product": "CN[C]=O + N[CH]C1CC1", "bond_dissociation_enthalpy_ev": 3.560}
{"substituent": "cyclobutyl", "molecule": "CNC(=O)C(N)C1CCC1", "product": "CN[C]=O + N[CH]C1CCC1", "bond_dissociation_enthalpy_ev": 3.588}
{"substituent": "amino", "molecule": "CNC(=O)C(N)N", "product": "CN[C]=O + N[CH]N", "bond_dissociation_enthalpy_ev": 3.621}
{"substituent": "propynyl", "molecule": "CC#CC(N)C(=O)NC", "product": "CC#C[CH]N + CN[C]=O", "bond_dissociation_enthalpy_ev": 3.049}
{"substituent": "chloromethyl", "molecule": "CNC(=O)C(N)CCl", "product": "CN[C]=O + N[CH]CCl", "bond_dissociation_enthalpy_ev": 3.475}
{"substituent": "4-pyridyl", "molecule": "CNC(=O)C(N)c1ccncc1", "product": "CN[C]=O + N[CH]c1ccncc1", "bond_dissociation_enthalpy_ev": 3.000}
{"substituent": "dimethylphosphino", "molecule": "CNC(=O)C(N)P(C)C", "product": "CN[C]=O + CP(C)[CH]N", "bond_dissociation_enthalpy_ev": 3.479}
{"substituent": "2-furyl", "molecule": "CNC(=O)C(N)c1ccco1", "product": "CN[C]=O + N[CH]c1ccco1", "bond_dissociation_enthalpy_ev": 2.954}
{"substituent": "4-nitrophenyl", "molecule": "CNC(=O)C(N)c1ccc([N+](=O)[O-])cc1", "product": "CN[C]=O + N[CH]c1ccc([N+](=O)[O-])cc1", "bond_dissociation_enthalpy_ev": 2.928}
{"substituent": "methoxymethyl", "molecule": "CNC(=O)C(N)COC", "product": "CN[C]=O + COC[CH]N", "bond_dissociation_enthalpy_ev": 3.604}
{"substituent": "acetoxy", "molecule": "CNC(=O)C(N)OC(C)=O", "product": "CN[C]=O + CC(=O)O[CH]N", "bond_dissociation_enthalpy_ev": 3.728}
{"substituent": "formyl", "molecule": "CNC(=O)C(N)C=O", "product": "CN[C]=O + N[CH]C=O", "bond_dissociation_enthalpy_ev": 2.874}
{"substituent": "phenoxy", "molecule": "CNC(=O)C(N)Oc1ccccc1", "product": "CN[C]=O + N[CH]Oc1ccccc1", "bond_dissociation_enthalpy_ev": 3.634}
{"substituent": "ethyl", "molecule": "CCC(N)C(=O)NC", "product": "CC[CH]N + CN[C]=O", "bond_dissociation_enthalpy_ev": 3.598}
{"substituent": "4-fluorophenyl", "molecule": "CNC(=O)C(N)c1ccc(F)cc1", "product": "CN[C]=O + N[CH]c1ccc(F)cc1", "bond_dissociation_enthalpy_ev": 3.079}
{"substituent": "nitro", "molecule": "CNC(=O)C(N)[N+](=O)[O-]", "product": "CN[C]=O + N[CH][N+](=O)[O-]", "bond_dissociation_enthalpy_ev": 3.049}
{"substituent": "acetamido", "molecule": "CNC(=O)C(N)NC(C)=O", "product": "CN[C]=O + CC(=O)N[CH]N", "bond_dissociation_enthalpy_ev": 3.761}
{"substituent": "4-(trifluoromethyl)phenyl", "molecule": "CNC(=O)C(N)c1ccc(C(F)(F)F)cc1", "product": "CN[C]=O + N[CH]c1ccc(C(F)(F)F)cc1", "bond_dissociation_enthalpy_ev": 3.005}
{"substituent": "isopropenyl", "molecule": "C=C(C)C(N)C(=O)NC", "product": "C=C(C)[CH]N + CN[C]=O", "bond_dissociation_enthalpy_ev": 3.026}
{"substituent": "phenyl", "molecule": "CNC(=O)C(N)c1ccccc1", "product": "CN[C]=O + N[CH]c1ccccc1", "bond_dissociation_enthalpy_ev": 3.053}
{"substituent": "mercapto", "molecule": "CNC(=O)C(N)S", "product": "CN[C]=O + N[CH]S", "bond_dissociation_enthalpy_ev": 3.437}
{"substituent": "fluoromethyl", "molecule": "CNC(=O)C(N)CF", "product": "CN[C]=O + N[CH]CF", "bond_dissociation_enthalpy_ev": 3.524}
{"substituent": "difluoromethyl", "molecule": "CNC(=O)C(N)C(F)F", "product": "CN[C]=O + N[CH]C(F)F", "bond_dissociation_enthalpy_ev": 3.606}
{"substituent": "4-methoxyphenyl", "molecule": "CNC(=O)C(N)c1ccc(OC)cc1", "product": "CN[C]=O + COc1ccc([CH]N)cc1", "bond_dissociation_enthalpy_ev": 3.096}
{"substituent": "tert-butyl", "molecule": "CNC(=O)C(N)C(C)(C)C", "product": "CN[C]=O + CC(C)(C)[CH]N", "bond_dissociation_enthalpy_ev": 3.545}
{"substituent": "4-aminophenyl", "molecule": "CNC(=O)C(N)c1ccc(N)cc1", "product": "CN[C]=O + N[CH]c1ccc(N)cc1", "bond_dissociation_enthalpy_ev": 3.089}

Imine formation with methylamine with CN:

{"substituent": "tert-butyl", "molecule": "CC(=O)c1cccc(C(C)(C)C)c1", "product": "CN=C(C)c1cccc(C(C)(C)C)c1 + O", "reaction_enthalpy_ev": 0.034}
{"substituent": "acetamido", "molecule": "CC(=O)Nc1cccc(C(C)=O)c1", "product": "CN=C(C)c1cccc(NC(C)=O)c1 + O", "reaction_enthalpy_ev": 0.014}
{"substituent": "phenyl", "molecule": "CC(=O)c1cccc(-c2ccccc2)c1", "product": "CN=C(C)c1cccc(-c2ccccc2)c1 + O", "reaction_enthalpy_ev": 0.015}
{"substituent": "hydroxymethyl", "molecule": "CC(=O)c1cccc(CO)c1", "product": "CN=C(C)c1cccc(CO)c1 + O", "reaction_enthalpy_ev": 0.008}
{"substituent": "vinyl", "molecule": "C=Cc1cccc(C(C)=O)c1", "product": "C=Cc1cccc(C(C)=NC)c1 + O", "reaction_enthalpy_ev": 0.013}
{"substituent": "cyano", "molecule": "CC(=O)c1cccc(C#N)c1", "product": "CN=C(C)c1cccc(C#N)c1 + O", "reaction_enthalpy_ev": -0.033}
{"substituent": "hydroxy", "molecule": "CC(=O)c1cccc(O)c1", "product": "CN=C(C)c1cccc(O)c1 + O", "reaction_enthalpy_ev": 0.011}
{"substituent": "chloro", "molecule": "CC(=O)c1cccc(Cl)c1", "product": "CN=C(C)c1cccc(Cl)c1 + O", "reaction_enthalpy_ev": -0.006}
{"substituent": "methylsulfonyl", "molecule": "CC(=O)c1cccc(S(C)(=O)=O)c1", "product": "CN=C(C)c1cccc(S(C)(=O)=O)c1 + O", "reaction_enthalpy_ev": -0.031}
{"substituent": "isopropyl", "molecule": "CC(=O)c1cccc(C(C)C)c1", "product": "CN=C(C)c1cccc(C(C)C)c1 + O", "reaction_enthalpy_ev": 0.024}
{"substituent": "bromo", "molecule": "CC(=O)c1cccc(Br)c1", "product": "CN=C(C)c1cccc(Br)c1 + O", "reaction_enthalpy_ev": 0.052}
{"substituent": "aminomethyl", "molecule": "CC(=O)c1cccc(CN)c1", "product": "CN=C(C)c1cccc(CN)c1 + O", "reaction_enthalpy_ev": 0.024}
{"substituent": "cyclopropyl", "molecule": "CC(=O)c1cccc(C2CC2)c1", "product": "CN=C(C)c1cccc(C2CC2)c1 + O", "reaction_enthalpy_ev": 0.032}
{"substituent": "ethyl", "molecule": "CCc1cccc(C(C)=O)c1", "product": "CCc1cccc(C(C)=NC)c1 + O", "reaction_enthalpy_ev": 0.024}
{"substituent": "carboxy", "molecule": "CC(=O)c1cccc(C(=O)O)c1", "product": "CN=C(C)c1cccc(C(=O)O)c1 + O", "reaction_enthalpy_ev": 0.000}
{"substituent": "methoxy", "molecule": "COc1cccc(C(C)=O)c1", "product": "CN=C(C)c1cccc(OC)c1 + O", "reaction_enthalpy_ev": 0.019}
{"substituent": "dimethylamino", "molecule": "CC(=O)c1cccc(N(C)C)c1", "product": "CN=C(C)c1cccc(N(C)C)c1 + O", "reaction_enthalpy_ev": 0.036}
{"substituent": "acetyl", "molecule": "CC(=O)c1cccc(C(C)=O)c1", "product": "CN=C(C)c1cccc(C(C)=O)c1 + O", "reaction_enthalpy_ev": -0.007}
{"substituent": "methoxycarbonyl", "molecule": "COC(=O)c1cccc(C(C)=O)c1", "product": "CN=C(C)c1cccc(C(=O)OC)c1 + O", "reaction_enthalpy_ev": -0.003}
{"substituent": "methylthio", "molecule": "CSc1cccc(C(C)=O)c1", "product": "CN=C(C)c1cccc(SC)c1 + O", "reaction_enthalpy_ev": 0.012}
{"substituent": "methyl", "molecule": "CC(=O)c1cccc(C)c1", "product": "CN=C(C)c1cccc(C)c1 + O", "reaction_enthalpy_ev": 0.024}
{"substituent": "ethynyl", "molecule": "C#Cc1cccc(C(C)=O)c1", "product": "C#Cc1cccc(C(C)=NC)c1 + O", "reaction_enthalpy_ev": 0.001}
{"substituent": "benzyl", "molecule": "CC(=O)c1cccc(Cc2ccccc2)c1", "product": "CN=C(C)c1cccc(Cc2ccccc2)c1 + O", "reaction_enthalpy_ev": 0.019}
{"substituent": "mercapto", "molecule": "CC(=O)c1cccc(S)c1", "product": "CN=C(C)c1cccc(S)c1 + O", "reaction_enthalpy_ev": 0.003}
{"substituent": "nitro", "molecule": "CC(=O)c1cccc([N+](=O)[O-])c1", "product": "CN=C(C)c1cccc([N+](=O)[O-])c1 + O", "reaction_enthalpy_ev": -0.038}
{"substituent": "carbamoyl", "molecule": "CC(=O)c1cccc(C(N)=O)c1", "product": "CN=C(C)c1cccc(C(N)=O)c1 + O", "reaction_enthalpy_ev": -0.005}
{"substituent": "amino", "molecule": "CC(=O)c1cccc(N)c1", "product": "CN=C(C)c1cccc(N)c1 + O", "reaction_enthalpy_ev": 0.027}
{"substituent": "fluoro", "molecule": "CC(=O)c1cccc(F)c1", "product": "CN=C(C)c1cccc(F)c1 + O", "reaction_enthalpy_ev": -0.007}
{"substituent": "acetoxy", "molecule": "CC(=O)Oc1cccc(C(C)=O)c1", "product": "CN=C(C)c1cccc(OC(C)=O)c1 + O", "reaction_enthalpy_ev": 0.003}
{"substituent": "trifluoromethyl", "molecule": "CC(=O)c1cccc(C(F)(F)F)c1", "product": "CN=C(C)c1cccc(C(F)(F)F)c1 + O", "reaction_enthalpy_ev": -0.020}

Proton affinity:

{"substituent": "H", "molecule": "CC(C)(C)C1CCNC1", "product": "CC(C)(C)C1CC[NH2+]C1", "proton_affinity_ev": 9.970}
{"substituent": "ethynyl", "molecule": "C#CN1CCC(C(C)(C)C)C1", "product": "C#C[NH+]1CCC(C(C)(C)C)C1", "proton_affinity_ev": 9.322}
{"substituent": "hydroxy", "molecule": "CC(C)(C)C1CCN(O)C1", "product": "CC(C)(C)C1CC[NH+](O)C1", "proton_affinity_ev": 9.567}
{"substituent": "methylthio", "molecule": "CSN1CCC(C(C)(C)C)C1", "product": "CS[NH+]1CCC(C(C)(C)C)C1", "proton_affinity_ev": 9.732}
{"substituent": "trifluoromethyl", "molecule": "CC(C)(C)C1CCN(C(F)(F)F)C1", "product": "CC(C)(C)C1CC[NH+](C(F)(F)F)C1", "proton_affinity_ev": 9.094}
{"substituent": "methyl", "molecule": "CN1CCC(C(C)(C)C)C1", "product": "C[NH+]1CCC(C(C)(C)C)C1", "proton_affinity_ev": 10.118}
{"substituent": "cyclopropyl", "molecule": "CC(C)(C)C1CCN(C2CC2)C1", "product": "CC(C)(C)C1CC[NH+](C2CC2)C1", "proton_affinity_ev": 10.110}
{"substituent": "chloro", "molecule": "CC(C)(C)C1CCN(Cl)C1", "product": "CC(C)(C)C1CC[NH+](Cl)C1", "proton_affinity_ev": 9.335}
{"substituent": "fluoro", "molecule": "CC(C)(C)C1CCN(F)C1", "product": "CC(C)(C)C1CC[NH+](F)C1", "proton_affinity_ev": 9.198}
{"substituent": "isopropyl", "molecule": "CC(C)N1CCC(C(C)(C)C)C1", "product": "CC(C)[NH+]1CCC(C(C)(C)C)C1", "proton_affinity_ev": 10.281}
{"substituent": "acetoxy", "molecule": "CC(=O)ON1CCC(C(C)(C)C)C1", "product": "CC(=O)O[NH+]1CCC(C(C)(C)C)C1", "proton_affinity_ev": 9.843}
{"substituent": "mercapto", "molecule": "CC(C)(C)C1CCN(S)C1", "product": "CC(C)(C)C1CC[NH+](S)C1", "proton_affinity_ev": 9.491}
{"substituent": "methoxy", "molecule": "CON1CCC(C(C)(C)C)C1", "product": "CO[NH+]1CCC(C(C)(C)C)C1", "proton_affinity_ev": 9.751}
{"substituent": "ethyl", "molecule": "CCN1CCC(C(C)(C)C)C1", "product": "CC[NH+]1CCC(C(C)(C)C)C1", "proton_affinity_ev": 10.209}
{"substituent": "nitro", "molecule": "CC(C)(C)C1CCN([N+](=O)[O-])C1", "product": "CC(C)(C)C1CC[NH+]([N+](=O)[O-])C1", "proton_affinity_ev": 8.649}
{"substituent": "dimethylamino", "molecule": "CN(C)N1CCC(C(C)(C)C)C1", "product": "CN(C)[NH+]1CCC(C(C)(C)C)C1", "proton_affinity_ev": 10.132}
{"substituent": "cyano", "molecule": "CC(C)(C)C1CCN(C#N)C1", "product": "CC(C)(C)C1CC[NH+](C#N)C1", "proton_affinity_ev": 8.569}
{"substituent": "bromo", "molecule": "CC(C)(C)C1CCN(Br)C1", "product": "CC(C)(C)C1CC[NH+](Br)C1", "proton_affinity_ev": 9.461}
{"substituent": "hydroxymethyl", "molecule": "CC(C)(C)C1CCN(CO)C1", "product": "CC(C)(C)C1CC[NH+](CO)C1", "proton_affinity_ev": 9.969}
{"substituent": "tert-butyl", "molecule": "CC(C)(C)C1CCN(C(C)(C)C)C1", "product": "CC(C)(C)C1CC[NH+](C(C)(C)C)C1", "proton_affinity_ev": 10.370}
{"substituent": "benzyl", "molecule": "CC(C)(C)C1CCN(Cc2ccccc2)C1", "product": "CC(C)(C)C1CC[NH+](Cc2ccccc2)C1", "proton_affinity_ev": 10.256}
{"substituent": "aminomethyl", "molecule": "CC(C)(C)C1CCN(CN)C1", "product": "CC(C)(C)C1CC[NH+](CN)C1", "proton_affinity_ev": 10.214}
{"substituent": "phenyl", "molecule": "CC(C)(C)C1CCN(c2ccccc2)C1", "product": "CC(C)(C)C1CC[NH+](c2ccccc2)C1", "proton_affinity_ev": 9.879}
{"substituent": "vinyl", "molecule": "C=CN1CCC(C(C)(C)C)C1", "product": "C=C[NH+]1CCC(C(C)(C)C)C1", "proton_affinity_ev": 9.737}
{"substituent": "acetamido", "molecule": "CC(=O)NN1CCC(C(C)(C)C)C1", "product": "CC(=O)N[NH+]1CCC(C(C)(C)C)C1", "proton_affinity_ev": 9.870}
{"substituent": "amino", "molecule": "CC(C)(C)C1CCN(N)C1", "product": "CC(C)(C)C1CC[NH+](N)C1", "proton_affinity_ev": 9.885}